## Tautomers, computed (isolated molecules, 298.15 K, machine-learned potential, ±0.02 eV)

tautomer A,tautomer B,ΔH (A to B) (eV),ΔG (A to B) (eV)
SC1=CC(=CCCl)C=CC1,Sc1cccc(CCCl)c1,-1.100,-1.114
S=C1C=CCC(CCCl)=C1,Sc1cccc(CCCl)c1,-0.923,-0.961
S=C1CC=CC(=CCCl)C1,Sc1cccc(CCCl)c1,-1.339,-1.363
S=C1C=CCC(=CCCl)C1,Sc1cccc(CCCl)c1,-1.298,-1.323